## Bonds broken and formed, calculated (gas phase, 298.15 K, bond dissociation enthalpies in kcal/mol, from a machine-learned potential, ±0.5 kcal/mol)

OCc1cncnn1 + [H][H] -> c1cnncn1 + CO: ΔH -2.5 kcal/mol
  broken: C-C in OCc1cncnn1 98.4, H-H in [H][H] 104.1
  formed: C-H in c1cnncn1 109.0, C-H in CO 96.0

OCc1cnncn1 + C -> Cc1cnncn1 + CO: ΔH 4.8 kcal/mol
  broken: C-C in OCc1cnncn1 95.5, C-H in C 104.7
  formed: C-C in Cc1cnncn1 99.4, C-H in CO 96.0